# Conformers (calculated, isolated molecules, atoms numbered as in the SMILES, hydrogens last, from a machine-learned potential, ±0.4 kJ/mol)

## NC(=O)[C@@]12C[C@@H](S(N)(=O)=O)[C@@H]1[C@@H](Cl)CCN2B(O)O

conformer,shape,energy above the lowest (kJ/mol)
1,H20-N1-C2-O3 175°; N1-C2-C4-C5 -46°; C5-C6-S7-N8 -70°; C6-S7-N8-H25 117°; C15-N16-B17-O18 -8°,0.00
2,H20-N1-C2-O3 178°; N1-C2-C4-C5 -46°; C5-C6-S7-N8 164°; C6-S7-N8-H25 116°; C15-N16-B17-O18 177°,0.03
3,H20-N1-C2-O3 -179°; N1-C2-C4-C5 -51°; C5-C6-S7-N8 175°; C6-S7-N8-H25 -103°; C15-N16-B17-O18 165°; hydrogen bond N1-H···O10 2.01 Å,6.96
4,H20-N1-C2-O3 174°; N1-C2-C4-C5 -46°; C5-C6-S7-N8 -69°; C6-S7-N8-H25 67°; C15-N16-B17-O18 173°,8.74

## CS[C@@H](N)C(=O)NCc1cccs1

conformer,shape,energy above the lowest (kJ/mol)
1,C1-S2-C3-N4 -61°; S2-C3-N4-H18 -86°; S2-C3-C5-O6 -140°; C3-C5-N7-C8 -169°; C5-N7-C8-C9 78°,0.00
2,C1-S2-C3-N4 -60°; S2-C3-N4-H18 -85°; S2-C3-C5-O6 -144°; C3-C5-N7-C8 -175°; C5-N7-C8-C9 85°,0.39
3,C1-S2-C3-N4 165°; S2-C3-N4-H18 -54°; S2-C3-C5-O6 84°; C3-C5-N7-C8 167°; C5-N7-C8-C9 -79°,8.49
4,C1-S2-C3-N4 165°; S2-C3-N4-H18 -169°; S2-C3-C5-O6 86°; C3-C5-N7-C8 179°; C5-N7-C8-C9 86°,9.95
5,C1-S2-C3-N4 167°; S2-C3-N4-H18 44°; S2-C3-C5-O6 56°; C3-C5-N7-C8 -174°; C5-N7-C8-C9 82°,10.41

## CP(C)c1nccc(C(=O)Nc2ccc3c(c2)NCN3)n1

conformer,shape,energy above the lowest (kJ/mol)
1,C1-P2-C4-N5 47°; C7-C8-C9-O10 -1°; C8-C9-N11-C12 -179°; C9-N11-C12-C13 177°; hydrogen bond N11-H···N21 2.11 Å,0.00
2,C1-P2-C4-N5 137°; C7-C8-C9-O10 -1°; C8-C9-N11-C12 180°; C9-N11-C12-C13 176°; hydrogen bond N11-H···N21 2.12 Å,1.34
3,C1-P2-C4-N5 50°; C7-C8-C9-O10 2°; C8-C9-N11-C12 179°; C9-N11-C12-C13 3°; hydrogen bond N11-H···N21 2.11 Å,3.85
4,C1-P2-C4-N5 134°; C7-C8-C9-O10 -2°; C8-C9-N11-C12 -179°; C9-N11-C12-C13 1°; hydrogen bond N11-H···N21 2.12 Å,3.98
5,C1-P2-C4-N5 39°; C7-C8-C9-O10 0°; C8-C9-N11-C12 180°; C9-N11-C12-C13 2°; hydrogen bond N11-H···N21 2.12 Å,4.07

## CS(=O)(=O)COCF

conformer,shape,energy above the lowest (kJ/mol)
1,C1-S2-C5-O6 60°; S2-C5-O6-C7 91°; C5-O6-C7-F8 73°,0.00
2,C1-S2-C5-O6 49°; S2-C5-O6-C7 66°; C5-O6-C7-F8 -99°,9.89
3,C1-S2-C5-O6 -94°; S2-C5-O6-C7 61°; C5-O6-C7-F8 57°,15.15

15
CS(=O)(=O)COCF conformer 1, 0.00 kJ/mol
C 0.239 -1.811 -1.066
S 1.103 -0.339 -0.622
O 1.652 -0.527 0.691
O 1.941 0.063 -1.711
C -0.204 0.882 -0.500
O -1.156 0.521 0.465
C -0.887 1.007 1.737
F -1.126 2.363 1.770
H -0.204 -1.683 -2.049
H -0.513 -2.015 -0.309
H 0.988 -2.598 -1.085
H 0.295 1.828 -0.284
H -0.693 0.941 -1.470
H 0.150 0.848 2.022
H -1.585 0.520 2.410

15
CS(=O)(=O)COCF conformer 2, 9.89 kJ/mol
C 0.677 -0.572 1.683
S 0.107 -1.290 0.180
O -0.568 -2.521 0.466
O 1.172 -1.257 -0.779
C -1.177 -0.158 -0.378
O -0.830 1.200 -0.386
C 0.156 1.596 -1.279
F 1.360 1.693 -0.626
H 1.435 -1.254 2.062
H 1.107 0.401 1.465
H -0.153 -0.502 2.380
H -1.444 -0.535 -1.369
H -2.019 -0.272 0.299
H -0.100 2.592 -1.627
H 0.278 0.881 -2.091

15
CS(=O)(=O)COCF conformer 3, 15.15 kJ/mol
C -0.334 0.668 -1.628
S -1.248 0.505 -0.123
O -1.868 -0.787 -0.109
O -2.020 1.701 0.039
C 0.002 0.562 1.185
O 0.484 -0.673 1.634
C 1.113 -1.464 0.694
F 2.173 -0.783 0.122
H 0.153 1.638 -1.642
H 0.391 -0.136 -1.715
H -1.073 0.604 -2.423
H 0.800 1.219 0.835
H -0.519 1.024 2.019
H 1.505 -2.324 1.225
H 0.442 -1.752 -0.113

## CC(C)[C@@H]1CCC[C@@H](NC[C@H]2C[C@H](O)CCN2)S1

conformer,shape,energy above the lowest (kJ/mol)
1,C1-C2-C4-C5 -53°; C7-C8-N9-C10 -167°; C8-N9-C10-C11 168°; N9-C10-C11-C12 176°; C12-C13-O14-H41 59°; C2 on C4 equatorial; N9 on C8 axial; C10 on C11 axial; O14 on C13 equatorial,0.00
2,C1-C2-C4-C5 -170°; C7-C8-N9-C10 -168°; C8-N9-C10-C11 -166°; N9-C10-C11-C12 -64°; C12-C13-O14-H41 58°; C2 on C4 equatorial; N9 on C8 axial; C10 on C11 equatorial; O14 on C13 axial,0.48
3,C1-C2-C4-C5 53°; C7-C8-N9-C10 -167°; C8-N9-C10-C11 -168°; N9-C10-C11-C12 -63°; C12-C13-O14-H41 -178°; C2 on C4 equatorial; N9 on C8 axial; C10 on C11 equatorial; O14 on C13 axial,1.31
4,C1-C2-C4-C5 -172°; C7-C8-N9-C10 -63°; C8-N9-C10-C11 -58°; N9-C10-C11-C12 179°; C12-C13-O14-H41 -180°; C2 on C4 equatorial; N9 on C8 axial; C10 on C11 equatorial; O14 on C13 axial,2.05
5,C1-C2-C4-C5 -57°; C7-C8-N9-C10 -71°; C8-N9-C10-C11 -54°; N9-C10-C11-C12 -174°; C12-C13-O14-H41 58°; C2 on C4 equatorial; N9 on C8 axial; C10 on C11 axial; O14 on C13 equatorial,10.99

## C=C(/C=C/C#N)C(C)(C)C

conformer,shape,energy above the lowest (kJ/mol)
1,C1-C2-C3-C4 39°; C1-C2-C7-C8 -127°,0.00
2,C1-C2-C3-C4 180°; C1-C2-C7-C8 0°,3.18